Reaction enthalpies from bond strengths, computed (isolated molecules, 298.15 K, bond dissociation enthalpies in kcal/mol, machine-learned potential, ±0.6 kcal/mol)

COC(=O)c1c(Br)n[nH]c1C=O + Cl -> COC(=O)c1c(Cl)n[nH]c1C=O + Br
Broken: C-Br in COC(=O)c1c(Br)n[nH]c1C=O 83.7, Cl-H in Cl 103.0
Formed: C-Cl in COC(=O)c1c(Cl)n[nH]c1C=O 98.8, Br-H in Br 87.2
ΔH = 186.7 - 186.0 = 0.7 kcal/mol

CCB(C)C + N -> CB(C)CN + C
Broken: C-C in CCB(C)C 81.8, N-H in N 107.2
Formed: C-N in CB(C)CN 77.3, C-H in C 104.7
ΔH = 189.0 - 182.0 = 7.0 kcal/mol

CC(=O)OCC=CC(=O)CCl + OO -> CC(=O)OCC=CC(=O)O + OCCl
Broken: C-C in CC(=O)OCC=CC(=O)CCl 79.4, O-O in OO 50.1
Formed: C-O in CC(=O)OCC=CC(=O)O 109.0, C-O in OCCl 94.6
ΔH = 129.5 - 203.6 = -74.1 kcal/mol

COP(C)(=O)OCc1ccncc1 + O -> COP(C)(=O)O + OCc1ccncc1
Broken: P-O in COP(C)(=O)OCc1ccncc1 111.3, O-H in O 118.6
Formed: P-O in COP(C)(=O)O 121.5, O-H in OCc1ccncc1 105.2
ΔH = 229.9 - 226.7 = 3.2 kcal/mol

C=C(C)CC(O)[Si](C)(C)C + OO -> C[Si](C)(C)C(O)O + C=C(C)CO
Broken: C-C in C=C(C)CC(O)[Si](C)(C)C 69.2, O-O in OO 50.1
Formed: C-O in C[Si](C)(C)C(O)O 91.1, C-O in C=C(C)CO 80.8
ΔH = 119.3 - 171.9 = -52.6 kcal/mol